Bond dissociation enthalpies, computed (gas phase, 298.15 K, some bonds left out, ±0.7 kcal/mol):

CCc1c(OC(F)(F)F)ccc(C(CF)CCl)c1Br:

bond,radicals formed,bond dissociation enthalpy (kcal/mol)
C-F,CCc1c(O[C](F)F)ccc(C(CF)CCl)c1Br + [F],126.7
C-H,CCc1c(OC(F)(F)F)[c]cc(C(CF)CCl)c1Br + [H],113.9
C-F,[CH2]C(CCl)c1ccc(OC(F)(F)F)c(CC)c1Br + [F],112.5
C-H,CCc1c(OC(F)(F)F)c[c]c(C(CF)CCl)c1Br + [H],112.4
C-O,CCc1[c]ccc(C(CF)CCl)c1Br + [O]C(F)(F)F,109.1
C-C,[CH2]C + FCC(CCl)c1ccc(OC(F)(F)F)[c]c1Br,106.0
C-H,[CH2]Cc1c(OC(F)(F)F)ccc(C(CF)CCl)c1Br + [H],102.3
C-C,CCc1c(Br)[c]ccc1OC(F)(F)F + FC[CH]CCl,101.7
C-H,CCc1c(OC(F)(F)F)ccc(C([CH]F)CCl)c1Br + [H],100.5
C-H,CCc1c(OC(F)(F)F)ccc(C([CH]Cl)CF)c1Br + [H],98.7
C-H,CCc1c(OC(F)(F)F)ccc([C](CF)CCl)c1Br + [H],94.4
C-H,C[CH]c1c(OC(F)(F)F)ccc(C(CF)CCl)c1Br + [H],91.3
C-Cl,[CH2]C(CF)c1ccc(OC(F)(F)F)c(CC)c1Br + [Cl],84.4
C-Br,CCc1[c]c(C(CF)CCl)ccc1OC(F)(F)F + [Br],80.0
C-O,CCc1c([O])ccc(C(CF)CCl)c1Br + F[C](F)F,79.4
C-C,CCc1c(OC(F)(F)F)ccc([CH]CCl)c1Br + [CH2]F,78.9
C-C,[CH3] + [CH2]c1c(OC(F)(F)F)ccc(C(CF)CCl)c1Br,78.2
C-C,CCc1c(OC(F)(F)F)ccc([CH]CF)c1Br + [CH2]Cl,77.3

CCc1c(OC)c[nH]c1[Si](C)(C)CCOC(N)=O:

bond,radicals formed,bond dissociation enthalpy (kcal/mol)
C-H,CCc1c(OC)[c][nH]c1[Si](C)(C)CCOC(N)=O + [H],119.4
C-Si,CCc1[c][nH]cc1OC + C[Si](C)CCOC(N)=O,118.1
N-H,CCc1c(OC)c[nH]c1[Si](C)(C)CCOC([NH])=O + [H],111.9
C-C,[CH2]C + COc1[c]c([Si](C)(C)CCOC(N)=O)[nH]c1,109.6
C-N,CCc1c(OC)c[nH]c1[Si](C)(C)CCO[C]=O + [NH2],105.9
C-O,CCc1[c]c[nH]c1[Si](C)(C)CCOC(N)=O + C[O],104.2
C-O,CCc1c(OC)c[nH]c1[Si](C)(C)CC[O] + N[C]=O,103.3
C-H,[CH2]Cc1c(OC)c[nH]c1[Si](C)(C)CCOC(N)=O + [H],101.9
C-H,[CH2][Si](C)(CCOC(N)=O)c1[nH]cc(OC)c1CC + [H],100.8
C-H,CCc1c(OC)c[nH]c1[Si](C)(C)C[CH]OC(N)=O + [H],98.3
C-H,CCc1c(OC)c[nH]c1[Si](C)(C)[CH]COC(N)=O + [H],98.2
C-H,[CH2]Oc1c[nH]c([Si](C)(C)CCOC(N)=O)c1CC + [H],97.0
C-Si,CCc1c(OC)c[nH]c1[Si](C)C + [CH2]COC(N)=O,95.6
N-H,CCC1=C([Si](C)(C)CCOC(N)=O)[N]C=C1OC + [H],93.3
C-C,[CH2][Si](C)(C)c1[nH]cc(OC)c1CC + [CH2]OC(N)=O,92.0
C-O,[CH2]C[Si](C)(C)c1[nH]cc(OC)c1CC + NC([O])=O,92.0
C-Si,CCc1c(OC)c[nH]c1[Si](C)CCOC(N)=O + [CH3],91.0
C-H,C[CH]c1c(OC)c[nH]c1[Si](C)(C)CCOC(N)=O + [H],88.8
C-C,[CH3] + [CH2]c1c(OC)c[nH]c1[Si](C)(C)CCOC(N)=O,77.0
C-O,CCc1c([O])c[nH]c1[Si](C)(C)CCOC(N)=O + [CH3],55.4

CCc1c(S)cnnc1N(O)CNc1nc2c(o1)CCC2:

bond,radicals formed,bond dissociation enthalpy (kcal/mol)
C-N,CCc1c(S)cnnc1N(O)C[NH] + [c]1nc2c(o1)CCC2,116.4
C-H,CCc1c(S)[c]nnc1N(O)CNc1nc2c(o1)CCC2 + [H],109.7
C-H,[CH2]Cc1c(S)cnnc1N(O)CNc1nc2c(o1)CCC2 + [H],100.5
C-C,[CH2]C + ON(CNc1nc2c(o1)CCC2)c1[c]c(S)cnn1,98.9
C-H,CCc1c(S)cnnc1N(O)CNc1nc2c(o1)C[CH]C2 + [H],97.5
C-H,CCc1c(S)cnnc1N(O)[CH]Nc1nc2c(o1)CCC2 + [H],95.0
C-H,C[CH]c1c(S)cnnc1N(O)CNc1nc2c(o1)CCC2 + [H],88.4
C-H,CCc1c(S)cnnc1N(O)CNc1nc2c(o1)CC[CH]2 + [H],87.5
N-H,CCc1c(S)cnnc1N(O)C[N]c1nc2c(o1)CCC2 + [H],86.8
C-S,CCc1[c]cnnc1N(O)CNc1nc2c(o1)CCC2 + [SH],84.9
C-H,CCc1c(S)cnnc1N(O)CNc1nc2c(o1)[CH]CC2 + [H],84.6
C-N,CCc1[c]nncc1S + O[N]CNc1nc2c(o1)CCC2,84.2
S-H,CCc1c([S])cnnc1N(O)CNc1nc2c(o1)CCC2 + [H],82.2
C-C,[CH3] + [CH2]c1c(S)cnnc1N(O)CNc1nc2c(o1)CCC2,75.8
O-H,CCc1c(S)cnnc1N([O])CNc1nc2c(o1)CCC2 + [H],75.2
C-N,[CH2]N(O)c1nncc(S)c1CC + [NH]c1nc2c(o1)CCC2,69.4
C-N,CCc1c(S)cnnc1[N]O + [CH2]Nc1nc2c(o1)CCC2,59.0
N-O,CCc1c(S)cnnc1[N]CNc1nc2c(o1)CCC2 + [OH],56.9

CCc1c(S)nc(F)c(C)c1NC(C)=O:

bond,radicals formed,bond dissociation enthalpy (kcal/mol)
C-F,CCc1c(S)n[c]c(C)c1NC(C)=O + [F],126.4
C-N,CCc1[c]c(C)c(F)nc1S + CC([NH])=O,108.3
C-C,CCc1c(NC(C)=O)[c]c(F)nc1S + [CH3],104.7
C-C,[CH2]C + CC(=O)Nc1[c]c(S)nc(F)c1C,102.6
C-H,[CH2]Cc1c(S)nc(F)c(C)c1NC(C)=O + [H],100.7
N-H,CCc1c(S)nc(F)c(C)c1[N]C(C)=O + [H],99.4
C-H,[CH2]C(=O)Nc1c(C)c(F)nc(S)c1CC + [H],98.2
C-H,C[CH]c1c(S)nc(F)c(C)c1NC(C)=O + [H],91.0
C-H,[CH2]c1c(F)nc(S)c(CC)c1NC(C)=O + [H],90.4
C-C,CCc1c(S)nc(F)c(C)c1N[C]=O + [CH3],88.9
C-S,CCc1[c]nc(F)c(C)c1NC(C)=O + [SH],86.3
S-H,CCc1c([S])nc(F)c(C)c1NC(C)=O + [H],84.8
C-N,CCc1c(S)nc(F)c(C)c1[NH] + C[C]=O,83.6
C-C,[CH3] + [CH2]c1c(S)nc(F)c(C)c1NC(C)=O,77.7

CCc1c(SC)cc(C=NO)cc1C(=O)OC1(CCO)CCCC1:

bond,radicals formed,bond dissociation enthalpy (kcal/mol)
C-H,CCc1c(C(=O)OC2(CCO)CCCC2)[c]c(C=NO)cc1SC + [H],114.0
C-C,CCc1c(SC)c[c]cc1C(=O)OC1(CCO)CCCC1 + [CH]=NO,112.5
C-H,CCc1c(SC)[c]c(C=NO)cc1C(=O)OC1(CCO)CCCC1 + [H],112.2
O-H,CCc1c(SC)cc(C=NO)cc1C(=O)OC1(CC[O])CCCC1 + [H],105.3
C-C,CCc1[c]cc(C=NO)cc1SC + O=[C]OC1(CCO)CCCC1,103.1
C-H,[CH2]Cc1c(SC)cc(C=NO)cc1C(=O)OC1(CCO)CCCC1 + [H],101.8
C-C,[CH2]C + CSc1[c]c(C(=O)OC2(CCO)CCCC2)cc(C=NO)c1,98.9
C-H,CCc1c(SC)cc(C=NO)cc1C(=O)OC1(CCO)[CH]CCC1 + [H],98.4
C-H,CCc1c(SC)cc(C=NO)cc1C(=O)OC1([CH]CO)CCCC1 + [H],97.5
C-H,CCc1c(SC)cc(C=NO)cc1C(=O)OC1(CCO)C[CH]CC1 + [H],96.7
C-H,[CH2]Sc1cc(C=NO)cc(C(=O)OC2(CCO)CCCC2)c1CC + [H],95.8
C-O,CCc1c([C]=O)cc(C=NO)cc1SC + [O]C1(CCO)CCCC1,95.0
C-H,CCc1c(SC)cc(C=NO)cc1C(=O)OC1(C[CH]O)CCCC1 + [H],94.9
C-O,[CH2]CC1(OC(=O)c2cc(C=NO)cc(SC)c2CC)CCCC1 + [OH],93.9
C-H,C[CH]c1c(SC)cc(C=NO)cc1C(=O)OC1(CCO)CCCC1 + [H],93.0
C-C,CCc1c(SC)cc(C=NO)cc1C(=O)O[C]1CCCC1 + [CH2]CO,87.6
C-C,[CH2]C1(OC(=O)c2cc(C=NO)cc(SC)c2CC)CCCC1 + [CH2]O,86.9
C-S,CCc1[c]cc(C=NO)cc1C(=O)OC1(CCO)CCCC1 + C[S],86.3
C-O,CCc1c(SC)cc(C=NO)cc1C([O])=O + OCC[C]1CCCC1,85.8
O-H,CCc1c(SC)cc(C=N[O])cc1C(=O)OC1(CCO)CCCC1 + [H],82.6
C-C,[CH3] + [CH2]c1c(SC)cc(C=NO)cc1C(=O)OC1(CCO)CCCC1,76.2
C-S,CCc1c([S])cc(C=NO)cc1C(=O)OC1(CCO)CCCC1 + [CH3],68.8
N-O,CCc1c(SC)cc(C=[N])cc1C(=O)OC1(CCO)CCCC1 + [OH],62.5

CCc1c[nH]c(C)c1:

bond,radicals formed,bond dissociation enthalpy (kcal/mol)
C-H,CCc1[c][nH]c(C)c1 + [H],119.6
C-H,CCc1[c]c(C)[nH]c1 + [H],118.9
C-C,CCc1c[c][nH]c1 + [CH3],110.6
C-C,[CH2]C + Cc1c[c]c[nH]1,107.9
C-H,[CH2]Cc1c[nH]c(C)c1 + [H],101.4
N-H,CCC1=C[N]C(C)=C1 + [H],90.1
C-H,C[CH]c1c[nH]c(C)c1 + [H],87.6
C-H,[CH2]c1cc(CC)c[nH]1 + [H],86.7
C-C,[CH3] + [CH2]c1c[nH]c(C)c1,77.4